## Vibrations (calculated, isolated molecules, harmonic)

### N[C@H]1CN(C(F)(F)Cl)[C@H]2C[C@@H](N)N(C(F)F)[C@@H]12, C8H13ClF4N4

Frequencies (harmonic, cm-1): 39, 46, 74, 88, 96, 139, 168, 181, 227, 237, 248, 255, 287, 300, 332, 350, 408, 443, 463, 465, 490, 545, 554, 571, 598, 624, 671, 696, 746, 769, 818, 839, 894, 911, 917, 972, 987, 999, 1018, 1022, 1040, 1069, 1092, 1115, 1126, 1137, 1154, 1164, 1184, 1198, 1220, 1238, 1263, 1282, 1291, 1303, 1310, 1336, 1345, 1357, 1365, 1390, 1402, 1422, 1430, 1438, 1454, 1490, 1510, 1650, 1677, 2999, 3054, 3060, 3078, 3094, 3121, 3136, 3160, 3162, 3499, 3505, 3587, 3604
Zero-point energy: 616 kJ/mol
Entropy at 298.15 K (vibrations below 60 cm^-1 counted as 60): 527.2 J/(mol K)
Rotational constants (GHz): 0.790, 0.257, 0.239

### N[C@H]1C[N@@]1B(O)OC(=O)Nc1cnoc1, C6H9BN4O4

Frequencies (harmonic, cm-1): 28, 39, 63, 73, 81, 124, 139, 147, 239, 262, 288, 347, 377, 386, 434, 441, 475, 574, 602, 657, 662, 682, 736, 774, 796, 818, 825, 848, 871, 877, 919, 929, 942, 996, 1031, 1074, 1077, 1105, 1128, 1137, 1160, 1167, 1213, 1277, 1283, 1290, 1302, 1355, 1399, 1422, 1484, 1508, 1534, 1592, 1654, 1687, 1761, 3109, 3119, 3216, 3246, 3318, 3504, 3592, 3663, 3704
Zero-point energy: 470 kJ/mol
Entropy at 298.15 K (vibrations below 60 cm^-1 counted as 60): 500.3 J/(mol K)
Rotational constants (GHz): 2.086, 0.228, 0.214